## Computed bonds broken and formed (isolated molecules, 298.15 K, bond dissociation enthalpies in kJ/mol, ±1.9 kJ/mol)

CC(=O)SCC(F)F + hydrogen sulfide, S → CC(=O)SCS + FCF
Broken: C-C in CC(=O)SCC(F)F 371.4, S-H in hydrogen sulfide, S 380.5
Formed: C-S in CC(=O)SCS 286.1, C-H in FCF 425.1
ΔH = 751.9 - 711.2 = 40.7 kJ/mol

CC(=O)SCC1CCC1 + water, O → acetic acid, CC(=O)O + SCC1CCC1
Broken: C-S in CC(=O)SCC1CCC1 317.5, O-H in water, O 496.4
Formed: C-O in acetic acid, CC(=O)O 457.5, S-H in SCC1CCC1 365.2
ΔH = 813.9 - 822.7 = -8.8 kJ/mol

CC(=O)SCCF + water, O → OCCF + CC(=O)S
Broken: C-S in CC(=O)SCCF 326.1, O-H in water, O 496.4
Formed: C-O in OCCF 399.7, S-H in CC(=O)S 370.5
ΔH = 822.5 - 770.2 = 52.3 kJ/mol

CC(=O)SCCl + hydrogen, [H][H] → CSC(C)=O + hydrogen chloride, Cl
Broken: C-Cl in CC(=O)SCCl 316.0, H-H in hydrogen, [H][H] 435.4
Formed: C-H in CSC(C)=O 399.9, Cl-H in hydrogen chloride, Cl 431.1
ΔH = 751.4 - 831.0 = -79.6 kJ/mol

CC(=O)SCF + hydrogen bromide, Br → CC(=O)SCBr + hydrogen fluoride, F
Broken: C-F in CC(=O)SCF 435.8, Br-H in hydrogen bromide, Br 364.7
Formed: C-Br in CC(=O)SCBr 259.7, F-H in hydrogen fluoride, F 570.3
ΔH = 800.5 - 830.0 = -29.5 kJ/mol

CC(=O)SCP(C)C + water, O → methanol, CO + CP(C)CSC=O
Broken: C-C in CC(=O)SCP(C)C 352.1, O-H in water, O 496.4
Formed: C-O in methanol, CO 384.1, C-H in CP(C)CSC=O 371.2
ΔH = 848.5 - 755.3 = 93.2 kJ/mol

CC(=O)SCS + hydrogen bromide, Br → bromomethane, CBr + O=CSCS
Broken: C-C in CC(=O)SCS 353.8, Br-H in hydrogen bromide, Br 364.7
Formed: C-Br in bromomethane, CBr 293.5, C-H in O=CSCS 371.7
ΔH = 718.5 - 665.2 = 53.3 kJ/mol